# Calculated proton affinities (isolated molecules, 298.15 K, machine-learned potential, ±2 kJ/mol)

## ON=Cc1cccnc1

{"ion_formed": "ON=Cc1ccc[nH+]c1", "atom": "N", "proton_affinity_kj_per_mol": 930}
{"ion_formed": "O[NH+]=Cc1cccnc1", "atom": "N", "proton_affinity_kj_per_mol": 848}
{"ion_formed": "[OH2+]N=Cc1cccnc1", "atom": "O", "proton_affinity_kj_per_mol": 742}

## ON=Cc1cccnn1

{"ion_formed": "ON=Cc1cccn[nH+]1", "atom": "N", "proton_affinity_kj_per_mol": 925}
{"ion_formed": "ON=Cc1ccc[nH+]n1", "atom": "N", "proton_affinity_kj_per_mol": 919}
{"ion_formed": "O[NH+]=Cc1cccnn1", "atom": "N", "proton_affinity_kj_per_mol": 885}